# Proton affinities (computed, isolated molecules, 298.15 K, ±2 kJ/mol)

## Fc1cnc(-c2ccccc2)cn1

| ion formed | atom | proton affinity (kJ/mol) |
| --- | --- | --- |
| Fc1c[nH+]c(-c2ccccc2)cn1 | N | 884.8 |
| Fc1cnc(-c2ccccc2)c[nH+]1 | N | 857.2 |

## C=CC(C=O)C1CO1

| ion formed | atom | proton affinity (kJ/mol) |
| --- | --- | --- |
| C=CC(C=O)C1C[OH+]1 | O | 843.0 |
| C=CC(C=[OH+])C1CO1 | O | 842.1 |

## O=C(O)CC(=O)c1cccc(F)c1

| ion formed | atom | proton affinity (kJ/mol) |
| --- | --- | --- |
| O=C(O)CC(=[OH+])c1cccc(F)c1 | O | 874.7 |

## CC(=O)NN1C(=O)CC(=O)NC1=O

| ion formed | atom | proton affinity (kJ/mol) |
| --- | --- | --- |
| CC(=[OH+])NN1C(=O)CC(=O)NC1=O | O | 860.9 |
| CC(=O)NN1C(=O)CC(=[OH+])NC1=O | O | 803.6 |

## COC(=O)c1cc(-c2ccccc2)[nH]n1

| ion formed | atom | proton affinity (kJ/mol) |
| --- | --- | --- |
| COC(=O)c1cc(-c2ccccc2)[nH][nH+]1 | N | 920.2 |
| COC(=[OH+])c1cc(-c2ccccc2)[nH]n1 | O | 892.4 |
| C[OH+]C(=O)c1cc(-c2ccccc2)[nH]n1 | O | 814.1 |

## COC(O)([SiH3])CCC(=O)O

| ion formed | atom | proton affinity (kJ/mol) |
| --- | --- | --- |
| C[OH+]C(O)([SiH3])CCC(=O)O | O | 895.1 |
| COC([OH2+])([SiH3])CCC(=O)O | O | 872.0 |